Distorted molecules, calculated positions (Å) and forces (eV/Å, ±0.009). Atoms in the order of the SMILES, hydrogens last

N[C@@H]1C[C@H]1/C=C/CC(=O)O

Energy above the relaxed shape: 0.35 eV

| atom | x (Å) | y (Å) | z (Å) | Fx (eV/Å) | Fy (eV/Å) | Fz (eV/Å) |
| --- | --- | --- | --- | --- | --- | --- |
| N1 | -0.03 | 2.20 | -3.00 | -1.05 | 0.11 | -3.23 |
| C2 | -0.33 | 1.65 | -1.76 | -1.26 | -0.54 | 0.85 |
| C3 | 0.64 | 1.95 | -0.68 | -0.24 | 1.49 | 2.63 |
| C4 | 0.61 | 0.61 | -1.23 | 0.50 | -2.37 | -0.61 |
| C5 | 0.08 | -0.58 | -0.51 | -0.40 | 0.53 | 1.35 |
| C6 | -0.22 | -0.66 | 0.80 | 0.81 | 1.03 | -1.30 |
| C7 | -0.80 | -1.85 | 1.46 | -1.06 | 0.18 | 0.75 |
| C8 | 0.08 | -2.41 | 2.54 | 0.54 | 2.47 | 0.57 |
| O9 | 0.52 | -3.50 | 2.59 | 0.53 | -2.31 | 0.09 |
| O10 | 0.45 | -1.46 | 3.49 | -1.12 | -0.04 | -1.18 |
| H11 | -0.38 | 3.16 | -3.08 | 0.24 | -0.38 | 0.11 |
| H12 | -0.53 | 1.68 | -3.79 | 1.02 | 0.89 | 1.53 |
| H13 | -1.38 | 1.50 | -1.46 | 0.62 | 0.24 | -0.09 |
| H14 | 0.23 | 2.13 | 0.34 | 0.39 | -0.26 | -1.02 |
| H15 | 1.50 | 2.56 | -0.89 | 0.02 | 0.14 | -0.25 |
| H16 | 1.41 | 0.35 | -1.93 | -0.21 | 0.26 | 0.18 |
| H17 | -0.12 | -1.44 | -1.11 | -0.06 | -0.59 | -0.55 |
| H18 | 0.01 | 0.22 | 1.40 | -0.19 | -0.31 | 0.20 |
| H19 | -1.02 | -2.65 | 0.75 | 0.08 | 0.04 | 0.07 |
| H20 | -1.74 | -1.57 | 1.98 | 0.45 | -0.17 | -0.43 |
| H21 | 0.99 | -1.90 | 4.13 | 0.39 | -0.40 | 0.33 |

NC/C=C/C=C\C=C\C1CCC1

Energy above the relaxed shape: 5.92 eV

| atom | x (Å) | y (Å) | z (Å) | Fx (eV/Å) | Fy (eV/Å) | Fz (eV/Å) |
| --- | --- | --- | --- | --- | --- | --- |
| N1 | -5.67 | -1.30 | 1.06 | 0.92 | -4.97 | -1.78 |
| C2 | -4.80 | -0.35 | 0.53 | 1.70 | 6.64 | -1.15 |
| C3 | -3.63 | 0.05 | 1.54 | -0.36 | -1.87 | -8.04 |
| C4 | -2.35 | 0.11 | 1.15 | -2.00 | -0.55 | -4.88 |
| C5 | -1.36 | 0.34 | 2.09 | 0.73 | -0.18 | 0.62 |
| C6 | -0.08 | 0.14 | 1.79 | 4.02 | 3.09 | 0.86 |
| C7 | 0.63 | 0.16 | 0.44 | -1.10 | -1.26 | 0.35 |
| C8 | 1.99 | 0.33 | 0.38 | -9.67 | -2.18 | -13.58 |
| C9 | 2.55 | 0.23 | -1.08 | 3.56 | 0.64 | 3.83 |
| C10 | 3.49 | 1.32 | -1.71 | 0.30 | -0.92 | 2.42 |
| C11 | 4.33 | 0.24 | -2.30 | 4.85 | 0.21 | 3.21 |
| C12 | 3.77 | -0.76 | -1.29 | -1.92 | -1.82 | -0.65 |
| H13 | -4.92 | -2.28 | 1.20 | -3.27 | 3.19 | -0.73 |
| H14 | -6.29 | -1.47 | 0.17 | 1.07 | -0.56 | 2.48 |
| H15 | -5.45 | 0.67 | 0.28 | 0.94 | -1.79 | 1.51 |
| H16 | -4.44 | -0.28 | -0.55 | 0.34 | -1.71 | 1.10 |
| H17 | -3.98 | 0.22 | 2.42 | -1.68 | 0.97 | 5.85 |
| H18 | -2.10 | 0.00 | -0.08 | -0.67 | 0.06 | 3.77 |
| H19 | -1.84 | 0.59 | 3.04 | 1.11 | -0.10 | 0.28 |
| H20 | 0.71 | 0.57 | 2.58 | -1.71 | -1.47 | -1.25 |
| H21 | -0.03 | -0.09 | -0.51 | 1.74 | 0.73 | 2.02 |
| H22 | 2.50 | 0.45 | 1.08 | 7.59 | 1.86 | 10.28 |
| H23 | 1.90 | 0.09 | -1.81 | -3.48 | -1.19 | -2.34 |
| H24 | 3.11 | 2.02 | -2.37 | -0.77 | 1.43 | -0.62 |
| H25 | 4.03 | 1.68 | -0.85 | 0.28 | 1.13 | 0.07 |
| H26 | 4.15 | 0.14 | -3.29 | -0.76 | -1.08 | -3.28 |
| H27 | 5.53 | 0.43 | -2.18 | -2.72 | -0.45 | -0.50 |
| H28 | 4.33 | -0.89 | -0.38 | 0.54 | 0.50 | 0.32 |
| H29 | 3.48 | -1.85 | -1.54 | 0.41 | 1.64 | -0.15 |

Nc1ccc(CBr)cc1

Energy above the relaxed shape: 0.69 eV

| atom | x (Å) | y (Å) | z (Å) | Fx (eV/Å) | Fy (eV/Å) | Fz (eV/Å) |
| --- | --- | --- | --- | --- | --- | --- |
| N1 | 2.23 | 0.54 | 1.98 | 0.07 | -0.10 | 0.04 |
| C2 | 1.21 | 0.29 | 1.06 | -0.35 | -0.12 | -0.31 |
| C3 | 0.79 | -1.02 | 0.80 | -1.45 | -1.69 | -1.22 |
| C4 | -0.22 | -1.39 | -0.17 | 3.39 | 10.62 | 1.99 |
| C5 | -0.76 | -0.23 | -0.88 | 0.11 | -2.39 | 0.44 |
| C6 | -1.82 | -0.50 | -1.89 | -0.06 | 0.21 | -0.14 |
| Br7 | -3.62 | -0.46 | -1.09 | -0.02 | 0.00 | 0.00 |
| C8 | -0.34 | 1.08 | -0.62 | 0.11 | -0.45 | 0.17 |
| C9 | 0.63 | 1.34 | 0.34 | 0.03 | 0.00 | 0.02 |
| H10 | 2.22 | 1.47 | 2.37 | -0.02 | 0.02 | 0.01 |
| H11 | 2.33 | -0.16 | 2.69 | 0.00 | 0.02 | -0.02 |
| H12 | 1.24 | -1.84 | 1.35 | 0.18 | 0.08 | 0.17 |
| H13 | -0.50 | -2.28 | -0.33 | -1.91 | -6.16 | -1.09 |
| H14 | -1.73 | -1.49 | -2.32 | -0.01 | 0.01 | 0.00 |
| H15 | -1.85 | 0.25 | -2.67 | -0.04 | 0.00 | -0.04 |
| H16 | -0.78 | 1.90 | -1.16 | -0.03 | -0.05 | -0.03 |
| H17 | 0.95 | 2.35 | 0.52 | 0.00 | 0.02 | 0.00 |

CC[C@@H]1COOO1

Energy above the relaxed shape: 0.21 eV

| atom | x (Å) | y (Å) | z (Å) | Fx (eV/Å) | Fy (eV/Å) | Fz (eV/Å) |
| --- | --- | --- | --- | --- | --- | --- |
| C1 | 0.50 | 1.95 | 0.56 | 0.17 | -1.92 | 0.49 |
| C2 | 0.18 | 0.77 | -0.40 | -0.66 | 1.73 | 0.65 |
| C3 | 0.19 | -0.58 | 0.22 | 0.62 | 0.05 | 1.85 |
| C4 | -0.12 | -1.71 | -0.73 | -1.68 | 0.06 | -0.19 |
| O5 | -1.25 | -2.39 | -0.12 | 0.17 | 0.56 | 0.18 |
| O6 | -1.90 | -1.29 | 0.56 | 0.51 | -0.19 | 0.20 |
| O7 | -0.78 | -0.72 | 1.32 | -0.15 | -0.29 | -1.66 |
| H8 | 1.48 | 1.76 | 1.00 | 0.11 | 0.27 | 0.02 |
| H9 | -0.21 | 1.97 | 1.38 | -0.09 | 0.02 | -0.06 |
| H10 | 0.49 | 2.89 | 0.07 | 0.02 | 0.69 | -0.53 |
| H11 | 0.85 | 0.80 | -1.23 | 0.64 | -0.20 | -0.58 |
| H12 | -0.80 | 0.95 | -0.80 | -0.69 | -0.07 | -0.39 |
| H13 | 1.13 | -0.74 | 0.74 | 0.22 | -0.11 | -0.01 |
| H14 | 0.65 | -2.45 | -0.79 | 0.34 | -0.25 | -0.29 |
| H15 | -0.46 | -1.30 | -1.70 | 0.47 | -0.36 | 0.33 |